Calculated bond lengths and angles (isolated molecules, atoms numbered as in the SMILES, hydrogens last)

C/N=C(\CO)c1ccc(C#N)cc1:

bond: length (Å)
C1-N2: 1.448
N2=C3: 1.277
C3-C4: 1.516
C4-O5: 1.422
C3-C6: 1.490
C6:C7: 1.398
C7:C8: 1.383
C8:C9: 1.398
C9-C10: 1.434
C10#N11: 1.158
C9:C12: 1.394
C12:C13: 1.388
C13:C6: 1.397

angle: value (degrees)
C1-N2-C3: 122.1
N2-C3-C4: 125.8
N2-C3-C6: 117.3
C4-C3-C6: 116.9
C3-C4-O5: 111.8
C3-C6-C7: 119.7
C3-C6-C13: 121.1
C7-C6-C13: 119.2
C6-C7-C8: 120.6
C7-C8-C9: 119.8
C8-C9-C10: 119.9
C8-C9-C12: 120.1
C10-C9-C12: 120.0
C9-C10-N11: 179.8

C[C@@H](c1cncc2c1C[C@@H]1CCS[C@@H]21)[C@@H]1CCN[C@@H]([N+](=O)[O-])C1:

bond: length (Å)
C1-C2: 1.531
C2-C3: 1.511
C3:C4: 1.402
C4:N5: 1.332
N5:C6: 1.339
C6:C7: 1.381
C7:C8: 1.404
C8-C9: 1.525
C9-C10: 1.529
C10-C11: 1.512
C11-C12: 1.543
C12-S13: 1.853
S13-C14: 1.804
C2-C15: 1.540
C15-C16: 1.527
C16-C17: 1.522
C17-N18: 1.462
N18-C19: 1.422
C19-N20: 1.532
N20=O21: 1.222
N20-O22: 1.218
C19-C23: 1.531
C8:C3: 1.391
C14-C10: 1.523
C23-C15: 1.526
C14-C7: 1.498

angle: value (degrees)
C1-C2-C3: 111.5
C1-C2-C15: 113.0
C3-C2-C15: 111.0
C2-C3-C4: 119.5
C2-C3-C8: 124.6
C4-C3-C8: 115.9
C3-C4-N5: 125.9
C4-N5-C6: 117.4
N5-C6-C7: 121.8
C6-C7-C8: 120.2
C6-C7-C14: 131.8
C8-C7-C14: 107.9
C7-C8-C9: 109.7
C7-C8-C3: 118.8

C[C@@H](c1cncc2c1C[C@H]1CCS[C@@H]21)[C@@H]1CCN[C@H]([N+](=O)[O-])C1:

bond: length (Å)
C1-C2: 1.530
C2-C3: 1.511
C3:C4: 1.399
C4:N5: 1.335
N5:C6: 1.337
C6:C7: 1.385
C7:C8: 1.392
C8-C9: 1.508
C9-C10: 1.539
C10-C11: 1.527
C11-C12: 1.518
C12-S13: 1.822
S13-C14: 1.825
C2-C15: 1.539
C15-C16: 1.529
C16-C17: 1.525
C17-N18: 1.462
N18-C19: 1.438
C19-N20: 1.503
N20=O21: 1.221
N20-O22: 1.220
C19-C23: 1.526
C8:C3: 1.390
C14-C10: 1.546
C23-C15: 1.530
C14-C7: 1.505

angle: value (degrees)
C1-C2-C3: 110.7
C1-C2-C15: 112.8
C3-C2-C15: 110.8
C2-C3-C4: 121.1
C2-C3-C8: 122.9
C4-C3-C8: 115.9
C3-C4-N5: 125.2
C4-N5-C6: 117.6
N5-C6-C7: 122.1
C6-C7-C8: 119.5
C6-C7-C14: 129.7
C8-C7-C14: 110.8
C7-C8-C9: 110.5
C7-C8-C3: 119.7

CSC/C=N/CC=O:

bond: length (Å)
C1-S2: 1.802
S2-C3: 1.811
C3-C4: 1.489
C4=N5: 1.269
N5-C6: 1.441
C6-C7: 1.510
C7=O8: 1.204

angle: value (degrees)
C1-S2-C3: 99.1
S2-C3-C4: 109.6
C3-C4-N5: 121.3
C4-N5-C6: 116.7
N5-C6-C7: 112.2
C6-C7-O8: 124.7